Reaction thermochemistry (computed, gas phase, 298.15 K, ±2 kJ/mol)

reaction: heat of reaction (kJ/mol), ΔG (kJ/mol)
NCCS(N)(=O)=O + C → CCN + CS(N)(=O)=O: 15, 6
NCCS(N)(=O)=O + C → CCS(N)(=O)=O + CN: 19, 9
NCS(N)(=O)=O + ClCl → NC(Cl)S(N)(=O)=O + Cl: -111, -108
NS(=O)(=O)CB(O)O + ClCl → NS(=O)(=O)C(Cl)B(O)O + Cl: -94, -91